Calculated electron affinities of radicals (gas phase, 298.15 K, ±0.6 kcal/mol):

radical	anion	electron affinity (kcal/mol)
Cc1nc(CCO)[nH]c1[N]Cc1cccnc1	Cc1nc(CCO)[nH]c1[N-]Cc1cccnc1	38.0
C[C](Cc1nc(C)[nH]c1CO)C(N)=O	Cc1nc(C[C-](C)C(N)=O)c(CO)[nH]1	39.0
Cc1nc(CC[O])ncc1N	Cc1nc(CC[O-])ncc1N	42.6
Cc1nc(CCO)ncc1[NH]	Cc1nc(CCO)ncc1[NH-]	53.0
CC1=C(NCc2cccnc2)[N]C(CCO)=N1	Cc1nc(CCO)[n-]c1NCc1cccnc1	54.0
Cc1nc(CC(C)C(N)=O)c(C[O])[nH]1	Cc1nc(CC(C)C(N)=O)c(C[O-])[nH]1	65.0
Cc1n[nH]nc1C[N]c1ccnc(C(F)(F)F)c1	Cc1n[nH]nc1C[N-]c1ccnc(C(F)(F)F)c1	66.9
CC1=NC(CC(C)C(N)=O)=C(CO)[N]1	Cc1nc(CC(C)C(N)=O)c(CO)[n-]1	68.9
Cc1nc(CC(C)C([NH])=O)c(CO)[nH]1	Cc1nc(CC(C)C([NH-])=O)c(CO)[nH]1	76.0
CC1=N[N]N=C1Br	Cc1n[n-]nc1Br	81.6
CC1=C(C(F)F)[N]C(C(=O)O)=N1	Cc1nc(C(=O)O)[n-]c1C(F)F	85.0
CC1=N[N]N=C1CNc1ccnc(C(F)(F)F)c1	Cc1n[n-]nc1CNc1ccnc(C(F)(F)F)c1	88.3
Cc1nc(C([O])=O)[nH]c1C(F)F	Cc1nc(C(=O)[O-])[nH]c1C(F)F	94.7
CC1=N[N]N=C1C#N	Cc1n[n-]nc1C#N	96.5